Bond strengths (computed, gas phase, 298.15 K, ±0.03 eV):

CCCOC(=O)c1cccc(CC)c1

bond,radicals formed,bond dissociation enthalpy (eV)
C-C,[CH2]c1cccc(C(=O)OCCC)c1 + [CH3] (methyl radical),3.379
C-H,C[CH]c1cccc(C(=O)OCCC)c1 + [H] (hydrogen atom),3.798
C-C,[CH2]C (ethyl radical) + [CH2]OC(=O)c1cccc(CC)c1,3.863
C-O,[CH2]CC + CCc1cccc(C([O])=O)c1,3.888
C-C,[CH3] (methyl radical) + [CH2]COC(=O)c1cccc(CC)c1,3.935
C-H,CC[CH]OC(=O)c1cccc(CC)c1 + [H] (hydrogen atom),4.247
C-H,C[CH]COC(=O)c1cccc(CC)c1 + [H] (hydrogen atom),4.317
C-O,CCC[O] + CCc1cccc([C]=O)c1,4.354
C-H,[CH2]CCOC(=O)c1cccc(CC)c1 + [H] (hydrogen atom),4.411
C-H,[CH2]Cc1cccc(C(=O)OCCC)c1 + [H] (hydrogen atom),4.418
C-C,CCCOC(=O)c1c[c]ccc1 + [CH2]C (ethyl radical),4.448
C-C,CCCO[C]=O + CCc1c[c]ccc1,4.659
C-H,CCCOC(=O)c1cc[c]c(CC)c1 + [H] (hydrogen atom),4.883
C-H,CCCOC(=O)c1c[c]cc(CC)c1 + [H] (hydrogen atom),4.888
C-H,CCCOC(=O)c1[c]c(CC)ccc1 + [H] (hydrogen atom),4.918
C-H,CCCOC(=O)c1[c]ccc(CC)c1 + [H] (hydrogen atom),4.937

CCCOC(=O)c1cccc(CN)c1

bond,radicals formed,bond dissociation enthalpy (eV)
C-N,[CH2]c1cccc(C(=O)OCCC)c1 + [NH2] (amino radical),3.191
C-H,CCCOC(=O)c1cccc([CH]N)c1 + [H] (hydrogen atom),3.478
C-C,[CH2]C (ethyl radical) + [CH2]OC(=O)c1cccc(CN)c1,3.862
C-O,[CH2]CC + NCc1cccc(C([O])=O)c1,3.888
C-C,[CH3] (methyl radical) + [CH2]COC(=O)c1cccc(CN)c1,3.935
C-C,CCCOC(=O)c1c[c]ccc1 + [CH2]N,4.146
C-H,CC[CH]OC(=O)c1cccc(CN)c1 + [H] (hydrogen atom),4.245
C-H,C[CH]COC(=O)c1cccc(CN)c1 + [H] (hydrogen atom),4.315
N-H,CCCOC(=O)c1cccc(C[NH])c1 + [H] (hydrogen atom),4.333
C-O,CCC[O] + NCc1cccc([C]=O)c1,4.352
C-H,[CH2]CCOC(=O)c1cccc(CN)c1 + [H] (hydrogen atom),4.416
C-C,CCCO[C]=O + NCc1c[c]ccc1,4.664
C-H,CCCOC(=O)c1c[c]cc(CN)c1 + [H] (hydrogen atom),4.882
C-H,CCCOC(=O)c1cc[c]c(CN)c1 + [H] (hydrogen atom),4.892
C-H,CCCOC(=O)c1[c]c(CN)ccc1 + [H] (hydrogen atom),4.924
C-H,CCCOC(=O)c1[c]ccc(CN)c1 + [H] (hydrogen atom),4.932